Computed proton affinities (isolated molecules, 298.15 K, ±0.02 eV):

CSCOC(=O)C=CBr:

ion formed: atom; proton affinity (eV)
CSCOC(=[OH+])C=CBr: O; 8.766
C[SH+]COC(=O)C=CBr: S; 8.506
CSC[OH+]C(=O)C=CBr: O; 7.861

O=C(OCCc1ccccc1)c1cccc(Cl)c1:

[OH+]=C(OCCc1ccccc1)c1cccc(Cl)c1: O; 8.893
O=C([OH+]CCc1ccccc1)c1cccc(Cl)c1: O; 8.107

CC(=O)NC(c1nnns1)[Si](C)(C)C:

CC(=[OH+])NC(c1nnns1)[Si](C)(C)C: O; 9.465
CC(=O)NC(c1[nH+]nns1)[Si](C)(C)C: N; 9.460
CC(=O)NC(c1n[nH+]ns1)[Si](C)(C)C: N; 9.304
CC(=O)NC(c1nn[nH+]s1)[Si](C)(C)C: N; 9.138

N#CCC=Cc1cccc(C#N)c1:

N#CCC=Cc1cccc(C#[NH+])c1: N; 8.415
N#Cc1cccc(C=CCC#[NH+])c1: N; 8.118

CC(=O)NCOC(=O)C(N)CN:

CC(=O)NCOC(=O)C(N)C[NH3+]: N; 10.333
CC(=O)NCOC(=O)C([NH3+])CN: N; 10.168

NCc1ccc2nc(S)[nH]c2c1:

NCc1ccc2[nH+]c(S)[nH]c2c1: N; 9.950
[NH3+]Cc1ccc2nc(S)[nH]c2c1: N; 9.654
NCc1ccc2nc([SH2+])[nH]c2c1: S; 7.929